**Acidities, computed (isolated molecules, 298.15 K, from a machine-learned potential, ±0.5 kcal/mol)**

**O=CC1(O)CCCCO1**

ion formed: atom, deprotonation enthalpy (kcal/mol)
O=CC1([O-])CCCCO1: O, 355.8

**O=CC1(O)CCOC1**

O=CC1([O-])CCOC1: O, 358.6

**O=CC1CC2CCCSC2CCO1**

O=C[C-]1CC2CCCSC2CCO1: C, 358.6

**O=CC1CC2SCOC12**

O=C[C-]1CC2SCOC12: C, 352.8